## Calculated reaction thermochemistry (gas phase, 298.15 K, ±1.1 kcal/mol)

{"reaction": "CN(C)C(=NO)c1cnoc1CN + ClCl → CN(CCl)C(=NO)c1cnoc1CN + Cl", "type": "chlorination of a saturated carbon", "reaction_enthalpy_kcal_per_mol": -31.5}
{"reaction": "CN(C)C(=NO)c1cnoc1CN + C → CN + Cc1oncc1C(=NO)N(C)C", "type": "exchange of groups with methane", "reaction_enthalpy_kcal_per_mol": 3.9}
{"reaction": "CN(C)C(=NO)c1cnoc1CN + [H][H] → CN(C)C(NO)c1cnoc1CN", "type": "hydrogenation of the C=N bond", "reaction_enthalpy_kcal_per_mol": -7.6}
{"reaction": "CN(C)C(=NO)c1cnoc1CN + O[N+](=O)[O-] → CN(C)C(=NO)c1c([N+](=O)[O-])noc1CN + O", "type": "nitration of the aromatic ring with nitric acid", "reaction_enthalpy_kcal_per_mol": -20.7}
{"reaction": "CN(C)C(=NO)c1cnoc1CN + ClCl → CN(C)C(=NO)c1cnoc1C(N)Cl + Cl", "type": "chlorination of a saturated carbon", "reaction_enthalpy_kcal_per_mol": -31.7}
{"reaction": "CN(C)C(=NO)c1cnoc1CN + ClCl → CN(C)C(=NO)c1c(Cl)noc1CN + Cl", "type": "chlorination of the aromatic ring", "reaction_enthalpy_kcal_per_mol": -26.5}
{"reaction": "CN(C)C(=Nc1ccc(O)cc1)c1ccc(S(N)(=O)=O)cc1 + ClCl → CN(C)C(=Nc1ccc(O)cc1Cl)c1ccc(S(N)(=O)=O)cc1 + Cl", "type": "chlorination of the aromatic ring", "reaction_enthalpy_kcal_per_mol": -29.6}
{"reaction": "CN(C)C(=Nc1ccc(O)cc1)c1ccc(S(N)(=O)=O)cc1 + O[N+](=O)[O-] → CN(C)C(=Nc1ccc(O)c([N+](=O)[O-])c1)c1ccc(S(N)(=O)=O)cc1 + O", "type": "nitration of the aromatic ring with nitric acid", "reaction_enthalpy_kcal_per_mol": -35.3}
{"reaction": "CN(C)C(=Nc1ccc(O)cc1)c1ccc(S(N)(=O)=O)cc1 + O[N+](=O)[O-] → CN(C)C(=Nc1ccc(O)cc1[N+](=O)[O-])c1ccc(S(N)(=O)=O)cc1 + O", "type": "nitration of the aromatic ring with nitric acid", "reaction_enthalpy_kcal_per_mol": -29.3}
{"reaction": "CN(C)C(=Nc1ccc(O)cc1)c1ccc(S(N)(=O)=O)cc1 + C → CN(C)C=Nc1ccc(O)cc1 + Cc1ccc(S(N)(=O)=O)cc1", "type": "exchange of groups with methane", "reaction_enthalpy_kcal_per_mol": 4.0}
{"reaction": "CN(C)C(=Nc1ccc(O)cc1)c1ccc(S(N)(=O)=O)cc1 + ClCl → CN(C)C(=Nc1ccc(O)cc1)c1ccc(S(N)(=O)=O)c(Cl)c1 + Cl", "type": "chlorination of the aromatic ring", "reaction_enthalpy_kcal_per_mol": -26.4}
{"reaction": "CN(C)C(=Nc1ccc(O)cc1)c1ccc(S(N)(=O)=O)cc1 + [H][H] → CN(C)C(Nc1ccc(O)cc1)c1ccc(S(N)(=O)=O)cc1", "type": "hydrogenation of the C=N bond", "reaction_enthalpy_kcal_per_mol": -11.9}
{"reaction": "CN(C)C(=Nc1ccc(O)cc1)c1ccc(S(N)(=O)=O)cc1 + ClCl → CN(CCl)C(=Nc1ccc(O)cc1)c1ccc(S(N)(=O)=O)cc1 + Cl", "type": "chlorination of a saturated carbon", "reaction_enthalpy_kcal_per_mol": -32.2}